Tautomeric equilibria (computed, gas phase, 298.15 K, machine-learned potential, ±2 kJ/mol):

tautomer A	tautomer B	ΔH (A to B) (kJ/mol)	ΔG (A to B) (kJ/mol)	B at equilibrium (%)
C#Cc1cccc(OC(C)=O)c1C1CC1	C#Cc1cccc(OC(=C)O)c1C1CC1	105	106	<1
[N-]=[N+]=NC(=O)CS	[N-]=[N+]=NC(O)=CS	60	62	<1
[N-]=[N+]=NC(=O)CS	[N-]=[N+]=NC(O)C=S	95	97	<1
O=C(NCS)OCF	OC(=NCS)OCF	90	90	<1
O=[N+]([O-])C=COc1ccccc1	[O-][N+](O)=C=COc1ccccc1	163	159	<1
CC(=O)NN1CCC(C(C)(C)C)CC1	CC(O)=NN1CCC(C(C)(C)C)CC1	18	21	<1
CC(=O)NN1CCC(C(C)(C)C)CC1	C=C(O)NN1CCC(C(C)(C)C)CC1	89	93	<1